# Bond dissociation enthalpy by substituent (computed, gas phase, 298.15 K, ±2 kJ/mol)

substituent: molecule, product, bond dissociation enthalpy (kJ/mol)
2-furyl: Cc1ccc(CCc2ccco2)cc1, Cc1ccc(C[CH]c2ccco2)cc1 + [H], 361
ethynyl: C#CCCc1ccc(C)cc1, C#C[CH]Cc1ccc(C)cc1 + [H], 374
formyl: Cc1ccc(CCC=O)cc1, Cc1ccc(C[CH]C=O)cc1 + [H], 378
amino: Cc1ccc(CCN)cc1, Cc1ccc(C[CH]N)cc1 + [H], 385
hydroxy: Cc1ccc(CCO)cc1, Cc1ccc(C[CH]O)cc1 + [H], 399
chloro: Cc1ccc(CCCl)cc1, Cc1ccc(C[CH]Cl)cc1 + [H], 410
methylsulfinyl: Cc1ccc(CCS(C)=O)cc1, Cc1ccc(C[CH]S(C)=O)cc1 + [H], 410
chloromethyl: Cc1ccc(CCCCl)cc1, Cc1ccc(C[CH]CCl)cc1 + [H], 412
fluoro: Cc1ccc(CCF)cc1, Cc1ccc(C[CH]F)cc1 + [H], 418
propargyl: C#CCCCc1ccc(C)cc1, C#CC[CH]Cc1ccc(C)cc1 + [H], 421
H: CCc1ccc(C)cc1, [CH2]Cc1ccc(C)cc1 + [H], 425